**Computed heats of reaction (gas phase, 298.15 K, machine-learned potential, ±2 kJ/mol)**

reaction,type,heat of reaction (kJ/mol),ΔG (kJ/mol)
N#CC(O)CC(N)=O + ClCl → N#CC(O)C(Cl)C(N)=O + Cl,chlorination of a saturated carbon,-113,-109
N#CC(O)CC(N)=O → N#CC=CC(N)=O + O,loss of water,38,-12